Enthalpies of homolysis (computed, gas phase, 298.15 K, ±0.6 kcal/mol):

CC(=O)c1nc2ccc(S(C)(=O)=O)cc2[nH]1

bond: radicals formed, enthalpy of homolysis (kcal/mol)
C-H: CC(=O)c1nc2ccc(S(C)(=O)=O)[c]c2[nH]1 + hydrogen atom ([H]), 115.8
C-H: CC(=O)c1nc2[c]cc(S(C)(=O)=O)cc2[nH]1 + hydrogen atom ([H]), 115.2
C-H: CC(=O)c1nc2c[c]c(S(C)(=O)=O)cc2[nH]1 + hydrogen atom ([H]), 114.7
N-H: CC(=O)C1=Nc2ccc(S(C)(=O)=O)cc2[N]1 + hydrogen atom ([H]), 108.3
C-C: acetyl radical (C[C]=O) + CS(=O)(=O)c1ccc2n[c][nH]c2c1, 104.7
C-H: [CH2]S(=O)(=O)c1ccc2nc(C(C)=O)[nH]c2c1 + hydrogen atom ([H]), 104.2
C-H: [CH2]C(=O)c1nc2ccc(S(C)(=O)=O)cc2[nH]1 + hydrogen atom ([H]), 95.4
C-C: methyl radical ([CH3]) + CS(=O)(=O)c1ccc2nc([C]=O)[nH]c2c1, 91.7
C-S: CC(=O)c1nc2cc[c]cc2[nH]1 + C[S](=O)=O, 83.6
C-S: CC(=O)c1nc2ccc([S](=O)=O)cc2[nH]1 + methyl radical ([CH3]), 71.9

CC(=O)Nc1cc2ccc(C(F)(F)F)cc2o1

C-H: CC(=O)Nc1[c]c2ccc(C(F)(F)F)cc2o1 + hydrogen atom ([H]), 121.9
C-N: CC([NH])=O + FC(F)(F)c1ccc2c[c]oc2c1, 119.2
C-F: CC(=O)Nc1cc2ccc([C](F)F)cc2o1 + fluorine atom ([F]), 119.1
C-H: CC(=O)Nc1cc2ccc(C(F)(F)F)[c]c2o1 + hydrogen atom ([H]), 116.4
C-H: CC(=O)Nc1cc2c[c]c(C(F)(F)F)cc2o1 + hydrogen atom ([H]), 114.5
C-H: CC(=O)Nc1cc2[c]cc(C(F)(F)F)cc2o1 + hydrogen atom ([H]), 114.2
C-C: CC(=O)Nc1cc2cc[c]cc2o1 + F[C](F)F, 111.4
C-H: [CH2]C(=O)Nc1cc2ccc(C(F)(F)F)cc2o1 + hydrogen atom ([H]), 97.7
C-C: methyl radical ([CH3]) + O=[C]Nc1cc2ccc(C(F)(F)F)cc2o1, 90.2
N-H: CC(=O)[N]c1cc2ccc(C(F)(F)F)cc2o1 + hydrogen atom ([H]), 88.3
C-N: acetyl radical (C[C]=O) + [NH]c1cc2ccc(C(F)(F)F)cc2o1, 73.4

NCCS(=O)(=O)NCc1ccccc1

C-H: NCCS(=O)(=O)NCc1cc[c]cc1 + hydrogen atom ([H]), 112.9
C-H: NCCS(=O)(=O)NCc1c[c]ccc1 + hydrogen atom ([H]), 112.7
C-H: NCCS(=O)(=O)NCc1[c]cccc1 + hydrogen atom ([H]), 112.5
N-H: [NH]CCS(=O)(=O)NCc1ccccc1 + hydrogen atom ([H]), 101.4
C-H: NC[CH]S(=O)(=O)NCc1ccccc1 + hydrogen atom ([H]), 101.3
N-H: NCCS(=O)(=O)[N]Cc1ccccc1 + hydrogen atom ([H]), 101.1
C-C: [CH2]NS(=O)(=O)CCN + phenyl radical ([c]1ccccc1), 97.1
C-H: N[CH]CS(=O)(=O)NCc1ccccc1 + hydrogen atom ([H]), 90.1
C-C: [CH2]N + [CH2]S(=O)(=O)NCc1ccccc1, 85.9
C-N: amino radical ([NH2]) + [CH2]CS(=O)(=O)NCc1ccccc1, 85.6
C-H: NCCS(=O)(=O)N[CH]c1ccccc1 + hydrogen atom ([H]), 82.0
C-N: [NH]S(=O)(=O)CCN + benzyl radical ([CH2]c1ccccc1), 77.1
C-S: [CH2]CN + O=[S](=O)NCc1ccccc1, 75.9
N-S: NCC[S](=O)=O + [NH]Cc1ccccc1, 75.7

COC(=O)c1cccnc1-c1ccccc1

C-H: COC(=O)c1c[c]cnc1-c1ccccc1 + hydrogen atom ([H]), 113.9
C-H: COC(=O)c1[c]ccnc1-c1ccccc1 + hydrogen atom ([H]), 113.6
C-H: COC(=O)c1cccnc1-c1cc[c]cc1 + hydrogen atom ([H]), 112.9
C-H: COC(=O)c1cccnc1-c1c[c]ccc1 + hydrogen atom ([H]), 112.7
C-H: COC(=O)c1cccnc1-c1[c]cccc1 + hydrogen atom ([H]), 112.5
C-C: COC(=O)c1[c]nccc1 + phenyl radical ([c]1ccccc1), 110.7
C-H: COC(=O)c1cc[c]nc1-c1ccccc1 + hydrogen atom ([H]), 107.2
C-C: CO[C]=O + [c]1cccnc1-c1ccccc1, 101.8
C-H: [CH2]OC(=O)c1cccnc1-c1ccccc1 + hydrogen atom ([H]), 99.4
C-O: methoxy radical (C[O]) + O=[C]c1cccnc1-c1ccccc1, 98.3
C-O: methyl radical ([CH3]) + [O]C(=O)c1cccnc1-c1ccccc1, 87.3

CC1CC(C2CC2)C(=O)O1

C-H: CC1CC(C2[CH]C2)C(=O)O1 + hydrogen atom ([H]), 108.9
C-H: CC1CC([C]2CC2)C(=O)O1 + hydrogen atom ([H]), 105.5
C-H: [CH2]C1CC(C2CC2)C(=O)O1 + hydrogen atom ([H]), 103.1
C-H: CC1[CH]C(C2CC2)C(=O)O1 + hydrogen atom ([H]), 99.9
C-H: C[C]1CC(C2CC2)C(=O)O1 + hydrogen atom ([H]), 95.9
C-C: CC1C[CH]C(=O)O1 + [CH]1CC1, 93.6
C-C: methyl radical ([CH3]) + O=C1O[CH]CC1C1CC1, 90.1
C-H: CC1C[C](C2CC2)C(=O)O1 + hydrogen atom ([H]), 88.1

FC1CCC(Br)C1

C-F: fluorine atom ([F]) + BrC1C[CH]CC1, 112.3
C-H: F[C]1CCC(Br)C1 + hydrogen atom ([H]), 99.0
C-H: FC1[CH]CC(Br)C1 + hydrogen atom ([H]), 98.4
C-H: FC1CC[C](Br)C1 + hydrogen atom ([H]), 96.2
C-H: FC1[CH]C(Br)CC1 + hydrogen atom ([H]), 95.7
C-H: FC1C[CH]C(Br)C1 + hydrogen atom ([H]), 95.4
C-Br: FC1C[CH]CC1 + bromine atom ([Br]), 68.7

C1=C(c2ccco2)CCC1

C-C: [C]1=CCCC1 + [c]1ccco1, 131.1
C-H: [c]1ccoc1C1=CCCC1 + hydrogen atom ([H]), 119.9
C-H: [c]1coc(C2=CCCC2)c1 + hydrogen atom ([H]), 119.8
C-H: [c]1ccc(C2=CCCC2)o1 + hydrogen atom ([H]), 119.6
C-H: [C]1=C(c2ccco2)CCC1 + hydrogen atom ([H]), 115.0
C-H: [CH]1CC=C(c2ccco2)C1 + hydrogen atom ([H]), 96.9
C-H: [CH]1CCC=C1c1ccco1 + hydrogen atom ([H]), 86.5
C-H: [CH]1C=C(c2ccco2)CC1 + hydrogen atom ([H]), 78.8